Geometry of Cc1cnc(C2CC2)cn1, C8H10N2, computed (gas phase, Å, at the energy minimum):

Rotational constants (GHz): 4.245, 0.791, 0.707

20
C8H10N2
H 0.505 0.625 -2.689
C -0.152 -1.622 1.400
H 0.593 -3.216 2.601
H -0.951 2.647 -2.745
H 0.482 -1.631 -1.783
H -0.521 0.150 2.565
H -1.143 -3.262 2.339
H 1.133 2.650 -0.452
N -0.164 0.634 0.595
C -0.294 -0.249 1.584
C -0.594 2.324 -1.779
C 0.269 1.087 -1.740
C 0.256 -1.234 -0.801
H -0.459 -2.088 3.472
C 0.115 0.144 -0.615
H 1.514 2.860 -2.233
N 0.126 -2.113 0.186
H -1.278 2.444 -0.953
C 0.863 2.449 -1.477
C -0.300 -2.598 2.525